Computed enthalpies of homolysis of CC(N)CF (gas phase, 298.15 K, ±0.4 kcal/mol):

| bond | radicals formed | enthalpy of homolysis (kcal/mol) |
| --- | --- | --- |
| C-F | [CH2]C(C)N + [F] | 114.4 |
| C-H | [CH2]C(N)CF + [H] | 102.1 |
| N-H | CC([NH])CF + [H] | 101.4 |
| C-H | CC(N)[CH]F + [H] | 100.6 |
| C-H | C[C](N)CF + [H] | 91.2 |
| C-N | C[CH]CF + [NH2] | 87.3 |
| C-C | C[CH]N + [CH2]F | 86.0 |
| C-C | [CH3] + N[CH]CF | 82.5 |